**Vibrations, computed (isolated molecules, harmonic)**

**NC(=O)[C@H]1CN[C@@H](C(=O)c2cccnn2)N[C@@H]1CCO, C12H17N5O3**

Vibrational wavenumbers, cm⁻¹: 18, 38, 45, 63, 76, 85, 138, 150, 159, 174, 187, 208, 255, 278, 290, 321, 346, 359, 369, 374, 419, 440, 455, 493, 504, 530, 563, 617, 635, 638, 651, 675, 741, 752, 763, 798, 808, 833, 842, 874, 894, 933, 950, 976, 980, 998, 1026, 1030, 1048, 1052, 1068, 1076, 1078, 1104, 1125, 1131, 1147, 1153, 1173, 1200, 1205, 1218, 1252, 1262, 1275, 1290, 1312, 1322, 1342, 1366, 1376, 1385, 1401, 1413, 1420, 1430, 1462, 1466, 1469, 1484, 1506, 1509, 1523, 1600, 1622, 1640, 1755, 1764, 2934, 3025, 3037, 3071, 3074, 3079, 3079, 3091, 3143, 3195, 3211, 3224, 3512, 3524, 3550, 3691, 3854
Zero-point energy: 798 kJ/mol
Entropy at 298.15 K (vibrations below 60 cm^-1 counted as 60): 577.5 J/(mol K)
Rotational constants (GHz): 0.598, 0.213, 0.188

**C(=N/C1CCCCC1)/c1ccccc1, C13H17N**

Vibrational wavenumbers, cm⁻¹: 28, 55, 71, 126, 157, 211, 238, 298, 324, 401, 408, 411, 438, 467, 504, 538, 583, 626, 686, 710, 760, 800, 802, 850, 861, 862, 900, 920, 924, 944, 961, 973, 991, 1008, 1018, 1049, 1051, 1072, 1082, 1092, 1102, 1124, 1174, 1181, 1200, 1214, 1219, 1274, 1289, 1292, 1320, 1337, 1345, 1354, 1373, 1386, 1387, 1389, 1405, 1418, 1482, 1488, 1491, 1493, 1498, 1512, 1530, 1626, 1650, 1688, 2999, 3016, 3018, 3024, 3029, 3034, 3071, 3075, 3078, 3080, 3086, 3086, 3175, 3185, 3195, 3204, 3211
Zero-point energy: 718 kJ/mol
Entropy at 298.15 K (vibrations below 60 cm^-1 counted as 60): 456.3 J/(mol K)
Rotational constants (GHz): 1.436, 0.362, 0.335

**C(=N\C1CCCCC1)/c1ccccc1, C13H17N**

Vibrational wavenumbers, cm⁻¹: 29, 54, 65, 102, 148, 228, 229, 276, 310, 384, 388, 411, 443, 455, 503, 522, 562, 626, 666, 705, 767, 800, 808, 861, 863, 866, 903, 926, 932, 944, 989, 990, 994, 1012, 1017, 1046, 1052, 1068, 1093, 1094, 1117, 1122, 1172, 1182, 1190, 1211, 1247, 1272, 1289, 1293, 1326, 1338, 1339, 1351, 1372, 1382, 1383, 1387, 1388, 1421, 1485, 1487, 1492, 1493, 1498, 1512, 1531, 1629, 1652, 1699, 2933, 2997, 3017, 3019, 3024, 3030, 3033, 3075, 3076, 3078, 3081, 3086, 3171, 3184, 3195, 3206, 3211
Zero-point energy: 717 kJ/mol
Entropy at 298.15 K (vibrations below 60 cm^-1 counted as 60): 461.3 J/(mol K)
Rotational constants (GHz): 2.383, 0.250, 0.249